Computed conformers (isolated molecules, atoms numbered as in the SMILES, hydrogens last, ±0.004 eV):

**CC(=O)[C@@H]1C=CCC[C@H]1[S@@](C)=O**

| conformer | shape | ΔE (eV) |
| --- | --- | --- |
| 1 | C1-C2-C4-C5 -79°; C8-C9-S10-C11 -77° | 0.000 |
| 2 | C1-C2-C4-C5 -95°; C8-C9-S10-C11 49° | 0.009 |
| 3 | C1-C2-C4-C5 78°; C8-C9-S10-C11 72° | 0.061 |
| 4 | C1-C2-C4-C5 73°; C8-C9-S10-C11 -170° | 0.070 |

**COc1ccc(C(=O)O)cn1**

| conformer | shape | ΔE (eV) |
| --- | --- | --- |
| 1 | C1-O2-C3-C4 180°; C5-C6-C7-O8 0°; C6-C7-O9-H17 -180° | 0.000 |
| 2 | C1-O2-C3-C4 180°; C5-C6-C7-O8 179°; C6-C7-O9-H17 180° | 0.012 |
| 3 | C1-O2-C3-C4 0°; C5-C6-C7-O8 1°; C6-C7-O9-H17 -180° | 0.183 |
| 4 | C1-O2-C3-C4 179°; C5-C6-C7-O8 -13°; C6-C7-O9-H17 -6° | 0.273 |

18
COc1ccc(C(=O)O)cn1 conformer 1, 0.000 eV
C -2.9970 -1.1551 -1.1274
O -2.3552 0.1207 -1.1219
C -1.1377 0.1740 -0.5675
C -0.5075 1.4310 -0.5682
C 0.7422 1.5185 -0.0089
C 1.3288 0.3651 0.5328
C 2.6717 0.4594 1.1343
O 3.3248 1.4712 1.1967
O 3.1159 -0.7181 1.6215
C 0.6168 -0.8209 0.4794
N -0.6051 -0.9250 -0.0627
H -2.3970 -1.8840 -1.6660
H -3.1554 -1.5090 -0.1118
H -3.9443 -0.9921 -1.6287
H -1.0133 2.2798 -1.0011
H 1.2854 2.4518 0.0254
H 3.9903 -0.5378 1.9872
H 1.0367 -1.7293 0.8868

18
COc1ccc(C(=O)O)cn1 conformer 2, 0.012 eV
C 0.7175 2.0824 2.6477
O 1.2786 1.8156 1.3617
C 0.6593 0.8883 0.6208
C 1.2095 0.6332 -0.6462
C 0.5976 -0.3122 -1.4331
C -0.5362 -0.9745 -0.9403
C -1.2635 -2.0039 -1.7057
O -2.2330 -2.6037 -1.3139
O -0.7261 -2.2205 -2.9262
C -0.9917 -0.6420 0.3249
N -0.4093 0.2770 1.1047
H 1.3498 2.8513 3.0771
H -0.3066 2.4343 2.5535
H 0.7286 1.1875 3.2647
H 2.0847 1.1773 -0.9652
H 0.9768 -0.5464 -2.4163
H -1.2712 -2.9049 -3.3331
H -1.8650 -1.1388 0.7249

18
COc1ccc(C(=O)O)cn1 conformer 3, 0.183 eV
C -2.3350 1.8910 1.6379
O -2.3771 0.7972 0.7362
C -1.2065 0.3090 0.2960
C 0.0395 0.8241 0.6818
C 1.1713 0.2319 0.1564
C 1.0371 -0.8382 -0.7241
C 2.2490 -1.4660 -1.2828
O 3.3774 -1.1275 -1.0256
O 1.9728 -2.4793 -2.1291
C -0.2504 -1.2672 -1.0378
N -1.3522 -0.7115 -0.5421
H -3.3692 2.1273 1.8601
H -1.8165 1.6218 2.5586
H -1.8527 2.7571 1.1839
H 0.1236 1.6541 1.3636
H 2.1599 0.5833 0.4148
H 2.8269 -2.8124 -2.4300
H -0.3977 -2.0947 -1.7176

18
COc1ccc(C(=O)O)cn1 conformer 4, 0.273 eV
C 2.9569 0.6321 1.3884
O 2.4405 0.7052 0.0587
C 1.1545 0.3751 -0.1019
C 0.6430 0.4695 -1.4091
C -0.6708 0.1332 -1.6087
C -1.4454 -0.2975 -0.5182
C -2.8692 -0.6512 -0.7666
O -3.4403 -0.3707 -1.7834
O -3.5220 -1.3202 0.2094
C -0.8374 -0.3370 0.7234
N 0.4443 -0.0080 0.9432
H 2.4136 1.3053 2.0469
H 2.8795 -0.3807 1.7755
H 3.9950 0.9324 1.3047
H 1.2869 0.8015 -2.2087
H -1.1308 0.1901 -2.5843
H -2.9146 -1.5606 0.9136
H -1.3838 -0.6186 1.6170

**CP(C)N1CCCN[C@@H](NC(=O)[C@@H]2CCCCO2)C1**

| conformer | shape | ΔE (eV) |
| --- | --- | --- |
| 1 | C1-P2-N4-C5 -149°; N8-C9-N10-C11 -161°; C9-N10-C11-O12 -7°; N10-C11-C13-C14 120°; C11 on C13 equatorial | 0.000 |
| 2 | C1-P2-N4-C5 53°; N8-C9-N10-C11 -88°; C9-N10-C11-O12 -5°; N10-C11-C13-C14 120°; C11 on C13 equatorial | 0.095 |
| 3 | C1-P2-N4-C5 66°; N8-C9-N10-C11 -155°; C9-N10-C11-O12 8°; N10-C11-C13-C14 158°; C11 on C13 axial | 0.097 |
| 4 | C1-P2-N4-C5 -156°; N8-C9-N10-C11 -72°; C9-N10-C11-O12 -3°; N10-C11-C13-C14 151°; C11 on C13 axial | 0.117 |
| 5 | C1-P2-N4-C5 64°; N8-C9-N10-C11 -167°; C9-N10-C11-O12 -13°; N10-C11-C13-C14 148°; C11 on C13 axial | 0.221 |

**CP(C)N1CCCN[C@@H](NC(=O)[C@H]2CCCCO2)C1**

| conformer | shape | ΔE (eV) |
| --- | --- | --- |
| 1 | C1-P2-N4-C5 -104°; N8-C9-N10-C11 -159°; C9-N10-C11-O12 -7°; N10-C11-C13-C14 -123° | 0.000 |
| 2 | C1-P2-N4-C5 50°; N8-C9-N10-C11 76°; C9-N10-C11-O12 -1°; N10-C11-C13-C14 -117°; C11 on C13 equatorial; hydrogen bond N10-H···O18 2.04 Å | 0.008 |
| 3 | C1-P2-N4-C5 -44°; N8-C9-N10-C11 60°; C9-N10-C11-O12 5°; N10-C11-C13-C14 -113°; hydrogen bond N8-H···O12 2.27 Å | 0.125 |
| 4 | C1-P2-N4-C5 55°; N8-C9-N10-C11 67°; C9-N10-C11-O12 7°; N10-C11-C13-C14 -119°; hydrogen bond N10-H···O18 2.06 Å | 0.129 |
| 5 | C1-P2-N4-C5 175°; N8-C9-N10-C11 -153°; C9-N10-C11-O12 2°; N10-C11-C13-C14 -115°; C11 on C13 equatorial | 0.181 |

**c1nc(CN[C@@H]2C[C@@H]3N[C@@H]3C2)n[nH]1**

| conformer | shape | ΔE (eV) |
| --- | --- | --- |
| 1 | N2-C3-C4-N5 -50°; C3-C4-N5-C6 167°; C4-N5-C6-C7 -168°; hydrogen bond N9-H···N5 2.18 Å | 0.000 |
| 2 | N2-C3-C4-N5 55°; C3-C4-N5-C6 58°; C4-N5-C6-C7 -174° | 0.155 |
| 3 | N2-C3-C4-N5 -55°; C3-C4-N5-C6 -59°; C4-N5-C6-C7 -67° | 0.175 |
| 4 | N2-C3-C4-N5 58°; C3-C4-N5-C6 67°; C4-N5-C6-C7 -69° | 0.181 |
| 5 | N2-C3-C4-N5 57°; C3-C4-N5-C6 -177°; C4-N5-C6-C7 -177° | 0.207 |

**C[C@@H](CC1CCCCC1)C(C)(C)[C@@H]1CNSC1**

| conformer | shape | ΔE (eV) |
| --- | --- | --- |
| 1 | C1-C2-C3-C4 -58°; C2-C3-C4-C5 -58°; C1-C2-C10-C11 47°; C2-C10-C13-C14 -177°; C3 on C4 equatorial | 0.000 |
| 2 | C1-C2-C3-C4 -127°; C2-C3-C4-C5 -172°; C1-C2-C10-C11 -64°; C2-C10-C13-C14 -67°; C3 on C4 equatorial | 0.009 |
| 3 | C1-C2-C3-C4 -110°; C2-C3-C4-C5 -174°; C1-C2-C10-C11 67°; C2-C10-C13-C14 -60°; C3 on C4 equatorial | 0.047 |
| 4 | C1-C2-C3-C4 -62°; C2-C3-C4-C5 -132°; C1-C2-C10-C11 175°; C2-C10-C13-C14 179°; C3 on C4 equatorial | 0.051 |
| 5 | C1-C2-C3-C4 -95°; C2-C3-C4-C5 56°; C1-C2-C10-C11 49°; C2-C10-C13-C14 -175°; C3 on C4 equatorial | 0.100 |